Calculated isomers (gas phase, 298.15 K, ±1.5 kJ/mol)

C5H8ClNO2:

isomer,enthalpy above the lowest of these (kJ/mol)
O=N[C@@H](CCl)C[C@@H]1CO1,378
CN(C)C(=O)C(=O)CCl,63
C=C[C@@H](NCCl)C(=O)O,55
NC(=O)[C@@H](C=O)CCCl,0

C15H25F3N2O3:

isomer,enthalpy above the lowest of these (kJ/mol)
CO[C@@H](O)[C@@](CCO)(C(F)(F)F)[C@]1(C#CN(C)C)CCCNC1,19
CO[C@@H](O)[C@](CCO)(C(F)(F)F)[C@@]1(C#CN(C)C)CCCNC1,0